Computed acidities (isolated molecules, 298.15 K, from a machine-learned potential, ±0.4 kcal/mol):

CC=NN

ion formed: atom; deprotonation enthalpy (kcal/mol)
CC=N[NH-]: N; 375.3

C#CCC1CN=NN1

C#CCC1CN=N[N-]1: N; 355.0
[C-]#CCC1CN=NN1: C; 369.0